## Calculated reaction energies (gas phase, 298.15 K, ±0.03 eV)

| reaction | type | heat of reaction (eV) | Gibbs energy of reaction (eV) |
| --- | --- | --- | --- |
| CS(=O)(=O)c1ccc(F)cc1 + chlorine (ClCl) ⇌ O=S(=O)(CCl)c1ccc(F)cc1 + hydrogen chloride (Cl) | chlorination of a saturated carbon | -1.004 | -0.976 |
| CS(=O)(=O)c1ccc(F)cc1 + chlorine (ClCl) ⇌ CS(=O)(=O)c1ccc(F)cc1Cl + hydrogen chloride (Cl) | chlorination of the aromatic ring | -1.078 | -1.041 |
| CS(=O)(=O)c1ccc(F)cc1 + nitric acid (O[N+](=O)[O-]) ⇌ CS(=O)(=O)c1ccc(F)cc1[N+](=O)[O-] + water (O) | nitration of the aromatic ring with nitric acid | -0.925 | -0.849 |
| CS(=O)(=O)c1ccc(F)cc1 + nitric acid (O[N+](=O)[O-]) ⇌ CS(=O)(=O)c1ccc(F)c([N+](=O)[O-])c1 + water (O) | nitration of the aromatic ring with nitric acid | -0.906 | -0.845 |
| CS(=O)(=O)c1ccc(F)cc1 + chlorine (ClCl) ⇌ CS(=O)(=O)c1ccc(F)c(Cl)c1 + hydrogen chloride (Cl) | chlorination of the aromatic ring | -1.114 | -1.088 |